Bonds broken and formed (computed, isolated molecules, 298.15 K, bond dissociation enthalpies in kcal/mol, ±0.5 kcal/mol)

NC(=O)CC(=O)CO + S (hydrogen sulfide) -> O=C(S)CC(=O)CO + N (ammonia); broken C-N in NC(=O)CC(=O)CO 101.6, S-H in S (hydrogen sulfide) 90.9; formed C-S in O=C(S)CC(=O)CO 74.5, N-H in N (ammonia) 107.2; ΔH 192.5 - 181.7 = 10.8 kcal/mol